Geometry (computed, gas phase, Å, at the energy minimum)

C/C(=C\c1ccc(C)cc1)[S@@](C)=O, C11H14OS:

Rotational constants (GHz): 2.080, 0.296, 0.271

27
C/C(=C\c1ccc(C)cc1)[S@@](C)=O
C 1.1718 -1.6087 1.6497
C -0.2615 -1.1789 1.7062
C -0.9703 -0.4686 0.8212
C -0.4973 0.1313 -0.4302
C 0.8090 0.5924 -0.6245
C 1.1908 1.1544 -1.8358
C 0.2896 1.2751 -2.8933
C 0.7193 1.8553 -4.2103
C -1.0178 0.8334 -2.6932
C -1.4075 0.2806 -1.4815
S -1.1885 -1.8521 3.0813
C -0.3440 -0.9089 4.3634
O -2.5693 -1.3234 3.0219
H 1.4972 -1.7342 0.6187
H 1.3015 -2.5612 2.1665
H 1.8318 -0.8828 2.1272
H -2.0280 -0.3570 1.0431
H 1.5237 0.5459 0.1843
H 2.2038 1.5165 -1.9576
H -0.1320 2.2509 -4.7607
H 1.1925 1.0942 -4.8322
H 1.4395 2.6593 -4.0686
H -1.7410 0.9329 -3.4922
H -2.4296 -0.0460 -1.3422
H 0.7173 -1.1504 4.3619
H -0.7909 -1.1982 5.3109
H -0.5102 0.1481 4.1658

C/C(=C\c1ccc(C)cc1)[N+](=O)[O-], C10H11NO2:

Rotational constants (GHz): 2.579, 0.345, 0.313

24
C/C(=C\c1ccc(C)cc1)[N+](=O)[O-]
C 0.4260 -0.8611 -2.8382
C 1.4631 -1.1966 -1.8244
C 1.5152 -0.8886 -0.5239
C 0.4863 -0.1966 0.2562
C -0.8832 -0.4007 0.0687
C -1.8116 0.2666 0.8576
C -1.4083 1.1585 1.8501
C -2.4152 1.9056 2.6761
C -0.0399 1.3448 2.0497
C 0.8923 0.6697 1.2765
N 2.6175 -1.9476 -2.3613
O 3.5726 -2.1823 -1.6357
O 2.5342 -2.3046 -3.5301
H 0.8981 -0.4672 -3.7349
H -0.2502 -0.1151 -2.4314
H -0.1462 -1.7393 -3.1344
H 2.4223 -1.1643 -0.0020
H -1.2263 -1.1110 -0.6697
H -2.8671 0.0821 0.7061
H -3.3623 1.3715 2.7185
H -2.6079 2.8906 2.2493
H -2.0571 2.0516 3.6935
H 0.2984 2.0171 2.8273
H 1.9493 0.8168 1.4563

C/C(=C/c1ccc(C)cc1)c1ccc(N)cc1, C16H17N:

Rotational constants (GHz): 0.694, 0.303, 0.229

34
C/C(=C/c1ccc(C)cc1)c1ccc(N)cc1
C -0.1022 -3.6929 -0.6376
C 0.1067 -2.2299 -0.3618
C 1.3363 -1.7625 -0.0808
C 1.7514 -0.3691 0.1489
C 1.2143 0.7120 -0.5563
C 1.6506 2.0070 -0.3116
C 2.6362 2.2732 0.6387
C 3.0755 3.6802 0.9284
C 3.1907 1.1934 1.3242
C 2.7619 -0.1044 1.0779
C -1.1124 -1.3875 -0.3727
C -1.4151 -0.5459 0.7010
C -2.5607 0.2337 0.7058
C -3.4499 0.1962 -0.3707
N -4.5717 1.0284 -0.3984
C -3.1622 -0.6474 -1.4436
C -2.0168 -1.4323 -1.4350
H -0.8180 -4.1173 0.0678
H -0.5133 -3.8474 -1.6364
H 0.8339 -4.2435 -0.5683
H 2.1350 -2.4940 -0.0040
H 0.4549 0.5365 -1.3049
H 1.2223 2.8260 -0.8755
H 4.1444 3.7256 1.1311
H 2.8583 4.3389 0.0896
H 2.5570 4.0751 1.8032
H 3.9702 1.3689 2.0548
H 3.2113 -0.9284 1.6177
H -0.7361 -0.5001 1.5414
H -2.7704 0.8786 1.5498
H -5.3285 0.6816 -0.9637
H -4.8965 1.3110 0.5112
H -3.8377 -0.6871 -2.2886
H -1.8194 -2.0765 -2.2815